Computed bond dissociation enthalpy by substituent (isolated molecules, 298.15 K, ±0.6 kcal/mol)

substituent: molecule, product, bond dissociation enthalpy (kcal/mol)
- amino: NCNC(=O)c1cccc(C2CC2)c1, NCN[C]=O + [c]1cccc(C2CC2)c1, 101.1
- carbamoyl: NC(=O)CNC(=O)c1cccc(C2CC2)c1, NC(=O)CN[C]=O + [c]1cccc(C2CC2)c1, 102.9
- tert-butyl: CC(C)(C)CNC(=O)c1cccc(C2CC2)c1, CC(C)(C)CN[C]=O + [c]1cccc(C2CC2)c1, 101.1
- trifluoromethyl: O=C(NCC(F)(F)F)c1cccc(C2CC2)c1, O=[C]NCC(F)(F)F + [c]1cccc(C2CC2)c1, 102.7
- methylsulfonyl: CS(=O)(=O)CNC(=O)c1cccc(C2CC2)c1, CS(=O)(=O)CN[C]=O + [c]1cccc(C2CC2)c1, 103.8
- chloro: O=C(NCCl)c1cccc(C2CC2)c1, O=[C]NCCl + [c]1cccc(C2CC2)c1, 102.6
- methyl: CCNC(=O)c1cccc(C2CC2)c1, CCN[C]=O + [c]1cccc(C2CC2)c1, 101.2
- dimethylamino: CN(C)CNC(=O)c1cccc(C2CC2)c1, CN(C)CN[C]=O + [c]1cccc(C2CC2)c1, 100.0
- formyl: O=CCNC(=O)c1cccc(C2CC2)c1, O=[C]NCC=O + [c]1cccc(C2CC2)c1, 102.5
- carboxy: O=C(O)CNC(=O)c1cccc(C2CC2)c1, O=[C]NCC(=O)O + [c]1cccc(C2CC2)c1, 102.3
- acetoxy: CC(=O)OCNC(=O)c1cccc(C2CC2)c1, CC(=O)OCN[C]=O + [c]1cccc(C2CC2)c1, 102.0
- acetamido: CC(=O)NCNC(=O)c1cccc(C2CC2)c1, CC(=O)NCN[C]=O + [c]1cccc(C2CC2)c1, 102.8
- cyclopropyl: O=C(NCC1CC1)c1cccc(C2CC2)c1, O=[C]NCC1CC1 + [c]1cccc(C2CC2)c1, 101.2
- isopropyl: CC(C)CNC(=O)c1cccc(C2CC2)c1, CC(C)CN[C]=O + [c]1cccc(C2CC2)c1, 101.2
- ethyl: CCCNC(=O)c1cccc(C2CC2)c1, CCCN[C]=O + [c]1cccc(C2CC2)c1, 101.2
- vinyl: C=CCNC(=O)c1cccc(C2CC2)c1, C=CCN[C]=O + [c]1cccc(C2CC2)c1, 101.3
- methoxycarbonyl: COC(=O)CNC(=O)c1cccc(C2CC2)c1, COC(=O)CN[C]=O + [c]1cccc(C2CC2)c1, 102.4
- bromo: O=C(NCBr)c1cccc(C2CC2)c1, O=[C]NCBr + [c]1cccc(C2CC2)c1, 102.9
- ethynyl: C#CCNC(=O)c1cccc(C2CC2)c1, C#CCN[C]=O + [c]1cccc(C2CC2)c1, 101.9
- hydroxy: O=C(NCO)c1cccc(C2CC2)c1, O=[C]NCO + [c]1cccc(C2CC2)c1, 101.9